**Conformers of CC[C@@]1(C(=O)[C@@H]2OCC[C@H]2C)CCCNCS1 (computed, isolated molecules, atoms numbered as in the SMILES, hydrogens last, ±0.4 kJ/mol)**

conformer  shape                                                  ΔE (kJ/mol)
1          C1-C2-C3-C4 180°; C2-C3-C4-O5 103°; C3-C4-C6-O7 15°    0.00
2          C1-C2-C3-C4 -55°; C2-C3-C4-O5 109°; C3-C4-C6-O7 12°    0.65
3          C1-C2-C3-C4 -180°; C2-C3-C4-O5 102°; C3-C4-C6-O7 14°   9.96
4          C1-C2-C3-C4 -65°; C2-C3-C4-O5 118°; C3-C4-C6-O7 -113°  10.60